# Computed proton affinities (isolated molecules, 298.15 K, ±2 kJ/mol)

## N#CC1CCCC1C(N)=O

ion formed: atom, proton affinity (kJ/mol)
- N#CC1CCCC1C(N)=[OH+]: O, 871.5

## N#CC1CCCC1C=O

- [NH+]#CC1CCCC1C=O: N, 811.6
- N#CC1CCCC1C=[OH+]: O, 776.1